Calculated electron affinities of radicals (isolated molecules, 298.15 K, ±2 kJ/mol)

| radical | anion | electron affinity (kJ/mol) |
| --- | --- | --- |
| [CH2]S(=O)(=O)c1nc2ccc(N(C)C)cc2[nH]1 | [CH2-]S(=O)(=O)c1nc2ccc(N(C)C)cc2[nH]1 | 260 |
| CN(C)c1ccc2c(c1)[N]C(S(C)(=O)=O)=N2 | CN(C)c1ccc2nc(S(C)(=O)=O)[n-]c2c1 | 314 |
| [CH2]C(=O)NCCCCCC1CC1 | [CH2-]C(=O)NCCCCCC1CC1 | 154 |
| CC(=O)[N]CCCCCC1CC1 | CC(=O)[N-]CCCCCC1CC1 | 270 |
| [CH2]C(=O)OC=NN | [CH2-]C(=O)OC=NN | 232 |
| CC(=O)OC=N[NH] | CC(=O)OC=N[NH-] | 148 |
| CC(C)(C)C1CCC(C[NH])C1 | CC(C)(C)C1CCC(C[NH-])C1 | 85 |
| [C]#Cc1cccc(OC[N+](=O)[O-])c1 | [C-]#Cc1cccc(OC[N+](=O)[O-])c1 | 333 |